**Reaction enthalpies from bond strengths, computed (isolated molecules, 298.15 K, bond dissociation enthalpies in kcal/mol, machine-learned potential, ±0.6 kcal/mol)**

Cc1ccc2nc(C=O)[nH]c2c1 + C (methane) → CCc1ccc2nc(C=O)[nH]c2c1 + [H][H] (hydrogen)
Broken: C-H in Cc1ccc2nc(C=O)[nH]c2c1 88.7, C-H in C (methane) 104.7
Formed: C-C in CCc1ccc2nc(C=O)[nH]c2c1 76.6, H-H in [H][H] (hydrogen) 104.1
ΔH = 193.4 - 180.7 = 12.7 kcal/mol